Calculated reaction enthalpies from bond strengths (gas phase, 298.15 K, bond dissociation enthalpies in kJ/mol, ±2 kJ/mol):

O=[N+]([O-])C1CC(O)CO1 + hydrogen sulfide, S -> OC1COC(S)C1 + O=[NH+][O-]: ΔH 38.3 kJ/mol
  broken: C-N in O=[N+]([O-])C1CC(O)CO1 250.5, S-H in hydrogen sulfide, S 380.5
  formed: C-S in OC1COC(S)C1 298.2, N-H in O=[NH+][O-] 294.5

O=[N+]([O-])CCCCCO + hydrogen fluoride, F -> O=[N+]([O-])CF + 1-butanol, CCCCO: ΔH 72.6 kJ/mol
  broken: C-C in O=[N+]([O-])CCCCCO 382.1, F-H in hydrogen fluoride, F 570.3
  formed: C-F in O=[N+]([O-])CF 455.2, C-H in 1-butanol, CCCCO 424.6